**Vibrations (calculated, isolated molecules, harmonic)**

CC(=O)[C@@H]1C[C@@H](C#N)N[C@@H]1/C=N\O, C8H11N3O2:

Harmonic vibrations (cm^-1): 30, 58, 88, 99, 130, 151, 156, 176, 259, 271, 299, 329, 388, 444, 489, 524, 553, 595, 614, 689, 744, 773, 787, 814, 860, 880, 925, 935, 967, 990, 1026, 1035, 1058, 1091, 1135, 1152, 1201, 1214, 1227, 1275, 1296, 1303, 1326, 1340, 1375, 1384, 1397, 1416, 1470, 1481, 1491, 1506, 1711, 1754, 2293, 3043, 3054, 3087, 3111, 3115, 3119, 3146, 3167, 3187, 3482, 3839
Zero-point energy: 120.5 kcal/mol
Entropy at 298.15 K (vibrations below 60 cm^-1 counted as 60): 471.1 J/(mol K)
Rotational constants (GHz): 1.157, 0.640, 0.500

CC(=O)[C@@H]1C[C@@H](C#N)N[C@H]1/C=N\O, C8H11N3O2:

Harmonic vibrations (cm^-1): 30, 51, 69, 87, 133, 152, 154, 199, 213, 272, 314, 330, 393, 432, 501, 522, 535, 557, 605, 607, 663, 742, 812, 874, 889, 911, 914, 946, 997, 1002, 1029, 1042, 1064, 1104, 1149, 1157, 1198, 1209, 1245, 1289, 1295, 1324, 1325, 1358, 1378, 1385, 1402, 1414, 1446, 1473, 1484, 1494, 1704, 1773, 2298, 3013, 3041, 3042, 3076, 3106, 3112, 3134, 3167, 3194, 3542, 3843
Zero-point energy: 120.4 kcal/mol
Entropy at 298.15 K (vibrations below 60 cm^-1 counted as 60): 475.9 J/(mol K)
Rotational constants (GHz): 1.173, 0.585, 0.440